# Computed conformers (gas phase, atoms numbered as in the SMILES, hydrogens last, ±0.4 kJ/mol)

## CC(C)[C@@]12CCNC[C@@H]1[C@H](Cc1ccccc1)[C@@H](Cl)C2

conformer: shape | relative energy (kJ/mol)
- 1: C1-C2-C4-C5 47°; C9-C10-C11-C12 63°; C10-C11-C12-C13 61°; C2 on C4 equatorial; C20 on C4 axial; C10 on C9 equatorial | 0.0
- 2: C1-C2-C4-C5 -78°; C9-C10-C11-C12 67°; C10-C11-C12-C13 70°; C2 on C4 equatorial; C20 on C4 axial; C10 on C9 equatorial | 0.3
- 3: C1-C2-C4-C5 -77°; C9-C10-C11-C12 176°; C10-C11-C12-C13 -74°; C2 on C4 equatorial; C20 on C4 axial; C10 on C9 equatorial | 6.0
- 4: C1-C2-C4-C5 -176°; C9-C10-C11-C12 64°; C10-C11-C12-C13 61° | 10.9

## CC(C)[C@@]12CCNC[C@@H]1[C@H](Cc1ccccc1)[C@H](Cl)C2

- 1: C1-C2-C4-C5 47°; C9-C10-C11-C12 61°; C10-C11-C12-C13 61°; C2 on C4 equatorial; C20 on C4 axial; C10 on C9 equatorial | 0.0
- 2: C1-C2-C4-C5 46°; C9-C10-C11-C12 61°; C10-C11-C12-C13 -117°; C2 on C4 equatorial; C20 on C4 axial; C10 on C9 equatorial | 2.6
- 3: C1-C2-C4-C5 47°; C9-C10-C11-C12 166°; C10-C11-C12-C13 -69°; C2 on C4 equatorial; C20 on C4 axial; C10 on C9 equatorial | 5.5
- 4: C1-C2-C4-C5 58°; C9-C10-C11-C12 172°; C10-C11-C12-C13 103° | 9.9
- 5: C1-C2-C4-C5 57°; C9-C10-C11-C12 66°; C10-C11-C12-C13 62° | 12.6

## CC(C)[C@@]12CCO[C@@]13N[C@@H](C(F)(F)F)C[C@]3(NN)C2

- 1: C1-C2-C4-C5 55°; N9-C10-C11-F12 65°; C15-C16-N17-N18 -70°; C16-N17-N18-H36 92° | 0.0
- 2: C1-C2-C4-C5 57°; N9-C10-C11-F12 -57°; C15-C16-N17-N18 -73°; C16-N17-N18-H36 -83° | 2.2
- 3: C1-C2-C4-C5 56°; N9-C10-C11-F12 -175°; C15-C16-N17-N18 -70°; C16-N17-N18-H36 93° | 5.5
- 4: C1-C2-C4-C5 52°; N9-C10-C11-F12 63°; C15-C16-N17-N18 -108°; C16-N17-N18-H36 146° | 24.2
- 5: C1-C2-C4-C5 -153°; N9-C10-C11-F12 65°; C15-C16-N17-N18 -70°; C16-N17-N18-H36 -151° | 24.2

## CC(C)[C@@]12CCO[C@@]13N[C@H](C(F)(F)F)C[C@@]3(NN)C2

- 1: C1-C2-C4-C5 -53°; N9-C10-C11-F12 56°; C15-C16-N17-N18 -68°; C16-N17-N18-H36 -32°; hydrogen bond N18-H···O7 2.21 Å | 0.0
- 2: C1-C2-C4-C5 -53°; N9-C10-C11-F12 63°; C15-C16-N17-N18 -67°; C16-N17-N18-H36 86°; hydrogen bond N18-H···O7 2.23 Å | 0.5
- 3: C1-C2-C4-C5 -56°; N9-C10-C11-F12 175°; C15-C16-N17-N18 63°; C16-N17-N18-H36 84° | 2.0
- 4: C1-C2-C4-C5 -53°; N9-C10-C11-F12 -176°; C15-C16-N17-N18 80°; C16-N17-N18-H36 31° | 9.6
- 5: C1-C2-C4-C5 69°; N9-C10-C11-F12 -57°; C15-C16-N17-N18 85°; C16-N17-N18-H36 -87° | 10.6

## CC(C)[C@@]12CCO[C@@]13N[C@H](C(F)(F)F)C[C@]3(NN)C2

- 1: C1-C2-C4-C5 57°; N9-C10-C11-F12 -68°; C15-C16-N17-N18 -73°; C16-N17-N18-H36 -87° | 0.0
- 2: C1-C2-C4-C5 -68°; N9-C10-C11-F12 -68°; C15-C16-N17-N18 -74°; C16-N17-N18-H36 -153° | 2.1
- 3: C1-C2-C4-C5 61°; N9-C10-C11-F12 179°; C15-C16-N17-N18 -79°; C16-N17-N18-H36 -88° | 19.9
- 4: C1-C2-C4-C5 127°; N9-C10-C11-F12 169°; C15-C16-N17-N18 -76°; C16-N17-N18-H36 89° | 20.9

## CC(C)[C@@]12CCO[C@@H]1CC[C@@H](C(F)F)C2

- 1: C1-C2-C4-C5 69°; C10-C11-C12-F13 -173° | 0.0
- 2: C1-C2-C4-C5 70°; C10-C11-C12-F13 62° | 1.1
- 3: C1-C2-C4-C5 -160°; C10-C11-C12-F13 -177°; C2 on C4 equatorial; C5 on C4 axial; O7 on C8 equatorial; C12 on C11 equatorial | 2.2
- 4: C1-C2-C4-C5 -51°; C10-C11-C12-F13 63° | 3.4
- 5: C1-C2-C4-C5 -167°; C10-C11-C12-F13 -61°; C2 on C4 equatorial; C5 on C4 axial; O7 on C8 equatorial; C12 on C11 equatorial | 7.1